**Computed effects of one substituent (gas phase, 298.15 K, from a machine-learned potential, ±0.5 kcal/mol)**

Bond dissociation enthalpy:

{"substituent": "isopropenyl", "molecule": "C=C(C)CC(CN)OC(C)=O", "product": "[CH2]C(=C)C + CC(=O)O[CH]CN", "bond_dissociation_enthalpy_kcal_per_mol": 78.2}
{"substituent": "4-aminophenyl", "molecule": "CC(=O)OC(CN)Cc1ccc(N)cc1", "product": "CC(=O)O[CH]CN + [CH2]c1ccc(N)cc1", "bond_dissociation_enthalpy_kcal_per_mol": 78.4}
{"substituent": "ethynyl", "molecule": "C#CCC(CN)OC(C)=O", "product": "C#C[CH2] + CC(=O)O[CH]CN", "bond_dissociation_enthalpy_kcal_per_mol": 79.7}
{"substituent": "acetamido", "molecule": "CC(=O)NCC(CN)OC(C)=O", "product": "[CH2]NC(C)=O + CC(=O)O[CH]CN", "bond_dissociation_enthalpy_kcal_per_mol": 87.1}
{"substituent": "trimethylsilyl", "molecule": "CC(=O)OC(CN)C[Si](C)(C)C", "product": "CC(=O)O[CH]CN + [CH2][Si](C)(C)C", "bond_dissociation_enthalpy_kcal_per_mol": 88.7}
{"substituent": "H", "molecule": "CC(=O)OC(C)CN", "product": "CC(=O)O[CH]CN + [CH3]", "bond_dissociation_enthalpy_kcal_per_mol": 91.7}
{"substituent": "aminomethyl", "molecule": "CC(=O)OC(CN)CCN", "product": "CC(=O)O[CH]CN + [CH2]CN", "bond_dissociation_enthalpy_kcal_per_mol": 91.8}

Deprotonation enthalpy:

{"substituent": "nitro", "molecule": "O=[N+]([O-])COCCl", "product": "O=[N+]([O-])[CH-]OCCl", "deprotonation_enthalpy_kcal_per_mol": 349.0}
{"substituent": "formyl", "molecule": "O=CCOCCl", "product": "O=C[CH-]OCCl", "deprotonation_enthalpy_kcal_per_mol": 352.5}
{"substituent": "acetyl", "molecule": "CC(=O)COCCl", "product": "CC(=O)[CH-]OCCl", "deprotonation_enthalpy_kcal_per_mol": 355.6}
{"substituent": "carboxy", "molecule": "O=C(O)COCCl", "product": "O=C(O)[CH-]OCCl", "deprotonation_enthalpy_kcal_per_mol": 359.8}
{"substituent": "methylsulfonyl", "molecule": "CS(=O)(=O)COCCl", "product": "CS(=O)(=O)[CH-]OCCl", "deprotonation_enthalpy_kcal_per_mol": 359.9}
{"substituent": "methoxycarbonyl", "molecule": "COC(=O)COCCl", "product": "COC(=O)[CH-]OCCl", "deprotonation_enthalpy_kcal_per_mol": 363.0}
{"substituent": "cyano", "molecule": "N#CCOCCl", "product": "N#C[CH-]OCCl", "deprotonation_enthalpy_kcal_per_mol": 363.8}
{"substituent": "carbamoyl", "molecule": "NC(=O)COCCl", "product": "NC(=O)[CH-]OCCl", "deprotonation_enthalpy_kcal_per_mol": 367.5}

Proton affinity:

{"substituent": "H", "molecule": "CC(=N)OCCCl", "product": "CC(=[NH2+])OCCCl", "proton_affinity_kcal_per_mol": 223.7}
{"substituent": "methyl", "molecule": "CCC(=N)OCCCl", "product": "CCC(=[NH2+])OCCCl", "proton_affinity_kcal_per_mol": 224.6}
{"substituent": "ethyl", "molecule": "CCCC(=N)OCCCl", "product": "CCCC(=[NH2+])OCCCl", "proton_affinity_kcal_per_mol": 226.4}
{"substituent": "cyclobutyl", "molecule": "N=C(CC1CCC1)OCCCl", "product": "[NH2+]=C(CC1CCC1)OCCCl", "proton_affinity_kcal_per_mol": 227.8}
{"substituent": "methoxycarbonyl", "molecule": "COC(=O)CC(=N)OCCCl", "product": "COC(=O)CC(=[NH2+])OCCCl", "proton_affinity_kcal_per_mol": 228.3}
{"substituent": "carbamoyl", "molecule": "N=C(CC(N)=O)OCCCl", "product": "NC(=O)CC(=[NH2+])OCCCl", "proton_affinity_kcal_per_mol": 228.4}
{"substituent": "trimethylsilyl", "molecule": "C[Si](C)(C)CC(=N)OCCCl", "product": "C[Si](C)(C)CC(=[NH2+])OCCCl", "proton_affinity_kcal_per_mol": 230.4}